## Calculated conformers (isolated molecules, atoms numbered as in the SMILES, hydrogens last, ±0.1 kcal/mol)

### CS[C@]1(S(=O)(=O)N[C@H]2SCC[C@H]3CCC[C@@H]32)CC[C@H]2NCCC[C@H]21

{"conformer": "1", "shape": "C1-S2-C3-S4 -82°; S2-C3-S4-O5 -168°; C3-S4-N7-C8 104°; S4-N7-C8-S9 80°; N7 on C8 equatorial; C13 on C12 equatorial; C15 on C16 equatorial; C18 on C19 axial; C3 on C24 equatorial", "relative_energy_kcal_per_mol": 0.00}
{"conformer": "2", "shape": "C1-S2-C3-S4 -80°; S2-C3-S4-O5 67°; C3-S4-N7-C8 -81°; S4-N7-C8-S9 113°", "relative_energy_kcal_per_mol": 1.07}
{"conformer": "3", "shape": "C1-S2-C3-S4 81°; S2-C3-S4-O5 -180°; C3-S4-N7-C8 -89°; S4-N7-C8-S9 130°", "relative_energy_kcal_per_mol": 1.85}
{"conformer": "4", "shape": "C1-S2-C3-S4 -79°; S2-C3-S4-O5 -166°; C3-S4-N7-C8 103°; S4-N7-C8-S9 78°", "relative_energy_kcal_per_mol": 3.06}

### CS[C@]1(S(=O)(=O)N[C@H]2SCC[C@@H]3CCC[C@H]32)CC[C@H]2NCCC[C@@H]21

{"conformer": "1", "shape": "C1-S2-C3-S4 -62°; S2-C3-S4-O5 -164°; C3-S4-N7-C8 -92°; S4-N7-C8-S9 112°; N7 on C8 axial; C13 on C12 equatorial; C15 on C16 equatorial; C18 on C19 equatorial; C3 on C24 equatorial", "relative_energy_kcal_per_mol": 0.00}
{"conformer": "2", "shape": "C1-S2-C3-S4 -61°; S2-C3-S4-O5 67°; C3-S4-N7-C8 -89°; S4-N7-C8-S9 105°; N7 on C8 axial; C13 on C12 equatorial; C15 on C16 equatorial; C18 on C19 equatorial; C3 on C24 equatorial", "relative_energy_kcal_per_mol": 0.27}
{"conformer": "3", "shape": "C1-S2-C3-S4 75°; S2-C3-S4-O5 174°; C3-S4-N7-C8 -89°; S4-N7-C8-S9 125°", "relative_energy_kcal_per_mol": 3.04}
{"conformer": "4", "shape": "C1-S2-C3-S4 76°; S2-C3-S4-O5 175°; C3-S4-N7-C8 -97°; S4-N7-C8-S9 136°", "relative_energy_kcal_per_mol": 3.88}
{"conformer": "5", "shape": "C1-S2-C3-S4 -63°; S2-C3-S4-O5 -174°; C3-S4-N7-C8 152°; S4-N7-C8-S9 120°; N7 on C8 axial; C13 on C12 equatorial; C15 on C16 equatorial; C18 on C19 equatorial; C3 on C24 equatorial", "relative_energy_kcal_per_mol": 4.26}

### C=C[C@H](CC)OC/C=C/[S@](C)=O

{"conformer": "1", "shape": "C1-C2-C3-C4 -118°; C2-C3-C4-C5 178°; C2-C3-O6-C7 -65°; C3-O6-C7-C8 -65°; O6-C7-C8-C9 124°", "relative_energy_kcal_per_mol": 0.00}
{"conformer": "2", "shape": "C1-C2-C3-C4 -119°; C2-C3-C4-C5 177°; C2-C3-O6-C7 -71°; C3-O6-C7-C8 178°; O6-C7-C8-C9 -3°", "relative_energy_kcal_per_mol": 0.86}
{"conformer": "3", "shape": "C1-C2-C3-C4 138°; C2-C3-C4-C5 175°; C2-C3-O6-C7 74°; C3-O6-C7-C8 -160°; O6-C7-C8-C9 5°", "relative_energy_kcal_per_mol": 1.18}
{"conformer": "4", "shape": "C1-C2-C3-C4 -112°; C2-C3-C4-C5 -60°; C2-C3-O6-C7 -67°; C3-O6-C7-C8 -179°; O6-C7-C8-C9 -1°", "relative_energy_kcal_per_mol": 1.65}
{"conformer": "5", "shape": "C1-C2-C3-C4 103°; C2-C3-C4-C5 60°; C2-C3-O6-C7 -78°; C3-O6-C7-C8 172°; O6-C7-C8-C9 125°", "relative_energy_kcal_per_mol": 1.95}

### C=C[C@H](CC)OC/C=C\[S@](C)=O

{"conformer": "1", "shape": "C1-C2-C3-C4 -121°; C2-C3-C4-C5 172°; C2-C3-O6-C7 -70°; C3-O6-C7-C8 179°; O6-C7-C8-C9 28°", "relative_energy_kcal_per_mol": 0.00}
{"conformer": "2", "shape": "C1-C2-C3-C4 -116°; C2-C3-C4-C5 -60°; C2-C3-O6-C7 -68°; C3-O6-C7-C8 -168°; O6-C7-C8-C9 51°", "relative_energy_kcal_per_mol": 0.30}
{"conformer": "3", "shape": "C1-C2-C3-C4 -119°; C2-C3-C4-C5 178°; C2-C3-O6-C7 -69°; C3-O6-C7-C8 -176°; O6-C7-C8-C9 -142°", "relative_energy_kcal_per_mol": 0.39}
{"conformer": "4", "shape": "C1-C2-C3-C4 -118°; C2-C3-C4-C5 65°; C2-C3-O6-C7 -68°; C3-O6-C7-C8 -177°; O6-C7-C8-C9 -140°", "relative_energy_kcal_per_mol": 0.51}
{"conformer": "5", "shape": "C1-C2-C3-C4 -118°; C2-C3-C4-C5 -63°; C2-C3-O6-C7 -75°; C3-O6-C7-C8 177°; O6-C7-C8-C9 -2°", "relative_energy_kcal_per_mol": 1.00}